A distorted molecule, calculated positions (Å) and forces (meV/Å, ±9). Atoms in the order of the SMILES, hydrogens last

**CP(C)[C@H]1C=C1c1ccncc1**

Energy above the relaxed shape: 302 meV

Positions:
C1 -0.816 2.272 -1.388
P2 0.920 1.832 -0.969
C3 1.684 2.184 -2.604
C4 0.802 0.012 -1.112
C5 1.862 -0.872 -0.489
C6 0.716 -0.860 0.117
C7 -0.164 -1.281 1.178
C8 -1.491 -0.859 1.213
C9 -2.387 -1.264 2.259
N10 -1.890 -2.089 3.239
C11 -0.613 -2.488 3.196
C12 0.279 -2.120 2.203
H13 -1.172 1.722 -2.262
H14 -1.467 2.058 -0.541
H15 -0.879 3.340 -1.596
H16 1.157 1.673 -3.413
H17 1.664 3.257 -2.793
H18 2.724 1.862 -2.600
H19 0.317 -0.345 -2.025
H20 2.876 -1.214 -0.572
H21 -1.879 -0.212 0.439
H22 -3.338 -0.975 2.302
H23 -0.292 -3.135 4.003
H24 1.301 -2.473 2.221

Forces:
C1 -10 -22 -11
P2 7 13 -5
C3 -17 -16 -5
C4 13 -7 2
C5 11 -4 -7
C6 -67 27 8
C7 -215 -66 208
C8 -1642 16 785
C9 6940 -2092 -345
N10 -1234 748 -491
C11 -328 274 -248
C12 56 3 -37
H13 2 8 8
H14 1 -4 5
H15 1 13 -2
H16 7 7 10
H17 3 10 -3
H18 4 -4 2
H19 -2 -4 0
H20 -6 0 0
H21 130 44 -123
H22 -3601 1032 256
H23 -49 18 -5
H24 -5 7 -1

Bond to hydrogen, length, relaxed length, force on H away from its neighbour:
C1–H13 1.092 1.092 -11
C1–H14 1.089 1.089 4
C1–H15 1.090 1.090 13
C3–H16 1.092 1.092 -14
C3–H17 1.090 1.090 10
C3–H18 1.089 1.089 5
C4–H19 1.094 1.094 2
C5–H20 1.073 1.073 -6
C8–H21 1.081 1.081 68
C9–H22 0.995 1.083 3753
C11–H23 1.083 1.083 -29
C12–H24 1.081 1.081 -7